## Computed effects of one substituent (isolated molecules, 298.15 K, ±0.03 eV)

### Bond dissociation enthalpy

| substituent | molecule | product | bond dissociation enthalpy (eV) |
| --- | --- | --- | --- |
| allyl | C=CCC(N)C(=O)NCS(C)(=O)=O | C=CCC(N)[C]=O + CS(=O)(=O)C[NH] | 4.320 |
| methyl | CC(N)C(=O)NCS(C)(=O)=O | CC(N)[C]=O + CS(=O)(=O)C[NH] | 4.332 |
| bromo | CS(=O)(=O)CNC(=O)C(N)Br | CS(=O)(=O)C[NH] + NC(Br)[C]=O | 4.409 |
| nitro | CS(=O)(=O)CNC(=O)C(N)[N+](=O)[O-] | CS(=O)(=O)C[NH] + NC([C]=O)[N+](=O)[O-] | 4.435 |
| acetyl | CC(=O)C(N)C(=O)NCS(C)(=O)=O | CC(=O)C(N)[C]=O + CS(=O)(=O)C[NH] | 4.472 |

### Loss of water

| substituent | molecule | product | reaction enthalpy (eV) |
| --- | --- | --- | --- |
| propynyl | CC#CCC(O)(OC)[Si](C)(C)C | CC#CC=C(OC)[Si](C)(C)C + O | 0.374 |
| methylsulfonyl | COC(O)(CS(C)(=O)=O)[Si](C)(C)C | COC(=CS(C)(=O)=O)[Si](C)(C)C + O | 0.395 |
| H | COC(C)(O)[Si](C)(C)C | C=C(OC)[Si](C)(C)C + O | 0.424 |
| 4-fluorophenyl | COC(O)(Cc1ccc(F)cc1)[Si](C)(C)C | COC(=Cc1ccc(F)cc1)[Si](C)(C)C + O | 0.428 |
| trifluoromethoxy | COC(O)(COC(F)(F)F)[Si](C)(C)C | COC(=COC(F)(F)F)[Si](C)(C)C + O | 0.559 |